**Computed bond dissociation enthalpy by substituent (isolated molecules, 298.15 K, from a machine-learned potential, ±0.03 eV)**

| substituent | molecule | product | bond dissociation enthalpy (eV) |
| --- | --- | --- | --- |
| H | Cc1ccc(-c2cccc(C)c2)cc1 | Cc1[c]c(-c2ccc(C)cc2)ccc1 + [H] | 4.872 |
| fluoromethyl | Cc1ccc(-c2cccc(CCF)c2)cc1 | Cc1ccc(-c2[c]c(CCF)ccc2)cc1 + [H] | 4.878 |
| cyano | Cc1ccc(-c2cccc(CC#N)c2)cc1 | Cc1ccc(-c2[c]c(CC#N)ccc2)cc1 + [H] | 4.883 |
| trifluoromethyl | Cc1ccc(-c2cccc(CC(F)(F)F)c2)cc1 | Cc1ccc(-c2[c]c(CC(F)(F)F)ccc2)cc1 + [H] | 4.895 |
| methoxycarbonyl | COC(=O)Cc1cccc(-c2ccc(C)cc2)c1 | COC(=O)Cc1[c]c(-c2ccc(C)cc2)ccc1 + [H] | 4.896 |
| bromo | Cc1ccc(-c2cccc(CBr)c2)cc1 | Cc1ccc(-c2[c]c(CBr)ccc2)cc1 + [H] | 4.899 |

| substituent | molecule | product | bond dissociation enthalpy (eV) |
| --- | --- | --- | --- |
| cyclopropyl | CSc1cccc(NCC2CC2)c1 | CSc1c[c]ccc1 + [NH]CC1CC1 | 4.338 |
| isopropyl | CSc1cccc(NCC(C)C)c1 | CSc1c[c]ccc1 + CC(C)C[NH] | 4.356 |
| amino | CSc1cccc(NCN)c1 | CSc1c[c]ccc1 + [NH]CN | 4.358 |
| trifluoromethyl | CSc1cccc(NCC(F)(F)F)c1 | CSc1c[c]ccc1 + [NH]CC(F)(F)F | 4.366 |
| dimethylamino | CSc1cccc(NCN(C)C)c1 | CSc1c[c]ccc1 + CN(C)C[NH] | 4.377 |
| carboxy | CSc1cccc(NCC(=O)O)c1 | CSc1c[c]ccc1 + [NH]CC(=O)O | 4.379 |
| fluoro | CSc1cccc(NCF)c1 | CSc1c[c]ccc1 + [NH]CF | 4.382 |
| mercapto | CSc1cccc(NCS)c1 | CSc1c[c]ccc1 + [NH]CS | 4.385 |